Bond lengths and angles (calculated, gas phase, atoms numbered as in the SMILES, hydrogens last)

N[C@H]1CC[C@@H]1C(=O)O:

bond	length (Å)
N1-C2	1.435
C2-C3	1.536
C3-C4	1.545
C4-C5	1.535
C5-C6	1.489
C6=O7	1.204
C6-O8	1.354
C5-C2	1.572
N1-H9	1.011
N1-H10	1.011
C2-H11	1.091
C3-H12	1.091
C3-H13	1.086
C4-H14	1.086
C4-H15	1.088
C5-H16	1.089
O8-H17	0.966

angle	value (degrees)
N1-C2-C3	117.8
N1-C2-C5	122.6
C3-C2-C5	87.6
C2-C3-C4	88.5
C3-C4-C5	88.6
C4-C5-C6	118.9
C4-C5-C2	87.5
C6-C5-C2	115.4
C5-C6-O7	126.1
C5-C6-O8	111.7
O7-C6-O8	122.2

C=C[C@H](Cl)OC/C=C\COC:

bond	length (Å)
C1=C2	1.330
C2-C3	1.489
C3-Cl4	1.843
C3-O5	1.368
O5-C6	1.433
C6-C7	1.495
C7=C8	1.336
C8-C9	1.500
C9-O10	1.414
O10-C11	1.413
C1-H12	1.079
C1-H13	1.080
C2-H14	1.081
C3-H15	1.091
C6-H16	1.088
C6-H17	1.089
C7-H18	1.084
C8-H19	1.085
C9-H20	1.090
C9-H21	1.094
C11-H22	1.094
C11-H23	1.094
C11-H24	1.086

angle	value (degrees)
C1-C2-C3	123.6
C2-C3-Cl4	107.6
C2-C3-O5	111.4
Cl4-C3-O5	110.9
C3-O5-C6	114.1
O5-C6-C7	111.5
C6-C7-C8	126.4
C7-C8-C9	127.5
C8-C9-O10	111.6
C9-O10-C11	112.2

CC(C)(C)N1CCCC1:

bond	length (Å)
C1-C2	1.526
C2-C3	1.533
C2-C4	1.526
C2-N5	1.473
N5-C6	1.461
C6-C7	1.534
C7-C8	1.543
C8-C9	1.525
C9-N5	1.459
C1-H10	1.089
C1-H11	1.090
C1-H12	1.090
C3-H13	1.090
C3-H14	1.090
C3-H15	1.090
C4-H16	1.089
C4-H17	1.090
C4-H18	1.089
C6-H19	1.100
C6-H20	1.087
C7-H21	1.089
C7-H22	1.088
C8-H23	1.088
C8-H24	1.088
C9-H25	1.087
C9-H26	1.101

angle	value (degrees)
C1-C2-C3	109.1
C1-C2-C4	108.3
C1-C2-N5	108.2
C3-C2-C4	109.1
C3-C2-N5	113.7
C4-C2-N5	108.2
C2-N5-C6	116.6
C2-N5-C9	116.8
C6-N5-C9	103.8
N5-C6-C7	103.9
C6-C7-C8	104.5
C7-C8-C9	103.8
C8-C9-N5	102.7